# Reaction enthalpies from bond strengths, calculated (gas phase, 298.15 K, bond dissociation enthalpies in kJ/mol, machine-learned potential, ±2 kJ/mol)

CC(C)(C)CC(C#N)CCF + ClCl -> CC(C)(C)CCl + N#CC(Cl)CCF
Broken: C-C in CC(C)(C)CC(C#N)CCF 342, Cl-Cl in ClCl 242
Formed: C-Cl in CC(C)(C)CCl 360, C-Cl in N#CC(Cl)CCF 302
ΔH = 584 - 662 = -78 kJ/mol

CC(C)(C)CC(O)CCC1CC1 + OO -> CC(C)(C)CC(O)CO + OCC1CC1
Broken: C-C in CC(C)(C)CC(O)CCC1CC1 364, O-O in OO 210
Formed: C-O in CC(C)(C)CC(O)CO 404, C-O in OCC1CC1 385
ΔH = 574 - 789 = -215 kJ/mol

CC(C)(C)CCC(C#N)CC(=O)O + S -> O=C(O)CS + CC(C)(C)CCCC#N
Broken: C-C in CC(C)(C)CCC(C#N)CC(=O)O 327, S-H in S 380
Formed: C-S in O=C(O)CS 287, C-H in CC(C)(C)CCCC#N 390
ΔH = 707 - 677 = 30 kJ/mol

CC(C)(C)CCC(CC(F)(F)F)C1CC1 + Cl -> CC(C)(C)CCC(Cl)C1CC1 + CC(F)(F)F
Broken: C-C in CC(C)(C)CCC(CC(F)(F)F)C1CC1 373, Cl-H in Cl 431
Formed: C-Cl in CC(C)(C)CCC(Cl)C1CC1 353, C-H in CC(F)(F)F 444
ΔH = 804 - 797 = 7 kJ/mol